Vibrations (calculated, gas phase, harmonic)

**C=Cc1cc(C)nc(C(=O)OC)c1, C10H11NO2**

Harmonic vibrations (cm^-1): 23, 37, 69, 101, 122, 161, 178, 196, 205, 226, 299, 324, 379, 433, 481, 524, 535, 557, 591, 682, 752, 782, 806, 894, 901, 932, 940, 958, 1002, 1018, 1020, 1049, 1064, 1081, 1157, 1185, 1207, 1228, 1272, 1277, 1333, 1372, 1417, 1446, 1457, 1472, 1485, 1485, 1497, 1507, 1509, 1603, 1651, 1685, 1771, 3051, 3065, 3125, 3139, 3146, 3157, 3166, 3182, 3194, 3210, 3249
Zero-point energy: 502.6 kJ/mol
Entropy at 298.15 K (vibrations below 60 cm^-1 counted as 60): 475.6 J/(mol K)
Rotational constants (GHz): 1.387, 0.489, 0.363

**CC(=O)NCO[C@H]1C[C@H](C#N)C[C@H](N(B(O)O)C(C)=O)C1, C12H20BN3O5**

Harmonic vibrations (cm^-1): 24, 30, 45, 45, 58, 70, 77, 85, 104, 108, 148, 151, 184, 209, 215, 221, 252, 262, 307, 326, 339, 358, 361, 372, 377, 414, 463, 480, 487, 489, 506, 536, 546, 567, 596, 609, 621, 632, 645, 678, 688, 768, 823, 859, 869, 887, 922, 947, 960, 974, 998, 999, 1011, 1047, 1050, 1056, 1064, 1069, 1082, 1103, 1107, 1153, 1170, 1178, 1182, 1211, 1262, 1282, 1294, 1306, 1311, 1314, 1346, 1349, 1358, 1375, 1384, 1392, 1408, 1410, 1413, 1419, 1425, 1454, 1469, 1474, 1481, 1483, 1492, 1493, 1496, 1503, 1514, 1541, 1726, 1768, 2291, 2992, 3021, 3051, 3056, 3058, 3061, 3068, 3074, 3093, 3098, 3108, 3113, 3132, 3133, 3153, 3177, 3179, 3610, 3888, 3896
Zero-point energy: 887.4 kJ/mol
Entropy at 298.15 K (vibrations below 60 cm^-1 counted as 60): 649.8 J/(mol K)
Rotational constants (GHz): 0.351, 0.225, 0.160

**CC(=O)NCO[C@H]1C[C@@H](C#N)C[C@H](N(B(O)O)C(C)=O)C1, C12H20BN3O5**

Harmonic vibrations (cm^-1): 13, 23, 28, 46, 56, 63, 67, 73, 83, 93, 126, 149, 178, 201, 216, 248, 264, 271, 305, 342, 356, 371, 380, 382, 406, 424, 469, 473, 479, 491, 545, 556, 582, 588, 596, 617, 626, 637, 658, 680, 705, 759, 821, 832, 882, 902, 914, 924, 970, 981, 990, 1003, 1016, 1030, 1056, 1059, 1061, 1085, 1086, 1108, 1114, 1119, 1149, 1162, 1170, 1195, 1253, 1275, 1279, 1285, 1308, 1332, 1345, 1349, 1364, 1376, 1387, 1402, 1403, 1405, 1409, 1415, 1432, 1435, 1471, 1477, 1480, 1490, 1495, 1497, 1506, 1509, 1524, 1552, 1736, 1752, 2289, 3020, 3038, 3049, 3054, 3058, 3059, 3063, 3095, 3099, 3108, 3120, 3125, 3126, 3139, 3154, 3155, 3171, 3654, 3866, 3924
Zero-point energy: 888.6 kJ/mol
Entropy at 298.15 K (vibrations below 60 cm^-1 counted as 60): 652.8 J/(mol K)
Rotational constants (GHz): 0.386, 0.220, 0.180

**CC(=O)NCO[C@H]1C[C@@H](C#N)C[C@@H](N(B(O)O)C(C)=O)C1, C12H20BN3O5**

Harmonic vibrations (cm^-1): 10, 22, 27, 31, 42, 58, 66, 74, 90, 104, 124, 136, 188, 198, 220, 230, 248, 284, 314, 321, 324, 342, 354, 386, 392, 400, 420, 448, 467, 485, 494, 513, 558, 572, 596, 597, 616, 617, 619, 663, 681, 747, 868, 876, 880, 910, 932, 941, 959, 989, 993, 1004, 1013, 1048, 1056, 1060, 1068, 1095, 1097, 1111, 1121, 1150, 1158, 1169, 1181, 1198, 1270, 1275, 1280, 1288, 1296, 1319, 1326, 1350, 1352, 1380, 1390, 1404, 1405, 1411, 1416, 1418, 1424, 1435, 1471, 1479, 1485, 1487, 1494, 1496, 1500, 1501, 1514, 1548, 1738, 1752, 2290, 3016, 3038, 3051, 3058, 3058, 3061, 3076, 3086, 3089, 3120, 3121, 3126, 3138, 3146, 3156, 3158, 3178, 3653, 3893, 3901
Zero-point energy: 886.9 kJ/mol
Entropy at 298.15 K (vibrations below 60 cm^-1 counted as 60): 659.2 J/(mol K)
Rotational constants (GHz): 0.411, 0.173, 0.154